Reaction energies, calculated (isolated molecules, 298.15 K, ±0.7 kcal/mol)

reaction                                                                                                          type                                                 ΔH (kcal/mol)
CNc1c(C)cccc1C(O)P(C)C + chlorine (ClCl) = Cc1cccc(C(O)P(C)C)c1NCCl + hydrogen chloride (Cl)                      chlorination of a saturated carbon                   -33.9
COC1c2ncoc2NC1(N)C(=O)OC(F)(F)F + chlorine (ClCl) = COC1c2nc(Cl)oc2NC1(N)C(=O)OC(F)(F)F + hydrogen chloride (Cl)  chlorination of the aromatic ring                    -25.4
FC(F)(F)OCn1ncnn1 + nitric acid (O[N+](=O)[O-]) = O=[N+]([O-])c1nnn(COC(F)(F)F)n1 + water (O)                     nitration of the aromatic ring with nitric acid      -17.1
COCSCC(C)C + hydrogen peroxide (OO) = COCS(=O)CC(C)C + water (O)                                                  oxidation of the sulfur atom with hydrogen peroxide  -49.1
O=C(CO)OO[N+](=O)[O-] + methane (C) = ethanol (CCO) + O=COO[N+](=O)[O-]                                           exchange of groups with methane                      8.6
CSC(CCC#N)N=O + methane (C) = CCC#N + CSC(C)N=O                                                                   exchange of groups with methane                      1.6